## Enthalpies of homolysis, calculated (gas phase, 298.15 K, ±2 kJ/mol)

### CC(CCCO)OP(=O)(O)O

bond: radicals formed; enthalpy of homolysis (kJ/mol)
C-C: methyl radical, [CH3] + O=P(O)(O)O[CH]CCCO; 379
C-C: C[CH]OP(=O)(O)O + [CH2]CCO; 399
C-C: [CH2]C(C)OP(=O)(O)O + [CH2]CO; 403
C-C: [CH2]CC(C)OP(=O)(O)O + [CH2]O; 382
C-O: [CH2]CCC(C)OP(=O)(O)O + hydroxyl radical, [OH]; 416
C-O: C[CH]CCCO + [O]P(=O)(O)O; 421
O-P: CC([O])CCCO + O=[P](O)O; 495
O-P: CC(CCCO)O[P](=O)O + hydroxyl radical, [OH]; 527
C-H: [CH2]C(CCCO)OP(=O)(O)O + hydrogen atom, [H]; 433
C-H: C[C](CCCO)OP(=O)(O)O + hydrogen atom, [H]; 405
C-H: CC([CH]CCO)OP(=O)(O)O + hydrogen atom, [H]; 409
C-H: CC(C[CH]CO)OP(=O)(O)O + hydrogen atom, [H]; 412
C-H: CC(CC[CH]O)OP(=O)(O)O + hydrogen atom, [H]; 395
O-H: CC(CCC[O])OP(=O)(O)O + hydrogen atom, [H]; 453
O-H: CC(CCCO)OP([O])(=O)O + hydrogen atom, [H]; 491

### C=Cc1cccc(C(=O)OCN)c1

C-C: vinyl radical, [CH]=C + NCOC(=O)c1c[c]ccc1; 480
C-C: C=Cc1c[c]ccc1 + NCO[C]=O; 445
C-O: C=Cc1cccc([C]=O)c1 + NC[O]; 417
C-O: C=Cc1cccc(C([O])=O)c1 + [CH2]N; 365
C-N: [CH2]OC(=O)c1cccc(C=C)c1 + amino radical, [NH2]; 378
C-H: [CH]=Cc1cccc(C(=O)OCN)c1 + hydrogen atom, [H]; 464
C-H: C=[C]c1cccc(C(=O)OCN)c1 + hydrogen atom, [H]; 433
C-H: C=Cc1[c]ccc(C(=O)OCN)c1 + hydrogen atom, [H]; 470
C-H: C=Cc1c[c]cc(C(=O)OCN)c1 + hydrogen atom, [H]; 472
C-H: C=Cc1cc[c]c(C(=O)OCN)c1 + hydrogen atom, [H]; 477
C-H: C=Cc1cccc(C(=O)O[CH]N)c1 + hydrogen atom, [H]; 405
N-H: C=Cc1cccc(C(=O)OC[NH])c1 + hydrogen atom, [H]; 434
C-H: C=Cc1[c]c(C(=O)OCN)ccc1 + hydrogen atom, [H]; 473

### C#CC(C(=O)O)C(=O)O

C-C: [C]#C + O=C(O)[CH]C(=O)O; 463
C-C: C#C[CH]C(=O)O + O=[C]O; 296
C-O: C#CC([C]=O)C(=O)O + hydroxyl radical, [OH]; 454
C-H: [C]#CC(C(=O)O)C(=O)O + hydrogen atom, [H]; 561
C-H: C#C[C](C(=O)O)C(=O)O + hydrogen atom, [H]; 334
O-H: C#CC(C([O])=O)C(=O)O + hydrogen atom, [H]; 462

### N#Cc1ccccc1CO

C-C: [C]#N + OCc1[c]cccc1; 562
C-C: N#Cc1[c]cccc1 + [CH2]O; 424
C-O: [CH2]c1ccccc1C#N + hydroxyl radical, [OH]; 338
C-H: N#Cc1[c]cccc1CO + hydrogen atom, [H]; 479
C-H: N#Cc1c[c]ccc1CO + hydrogen atom, [H]; 475
C-H: N#Cc1cc[c]cc1CO + hydrogen atom, [H]; 472
C-H: N#Cc1ccc[c]c1CO + hydrogen atom, [H]; 478
C-H: N#Cc1ccccc1[CH]O + hydrogen atom, [H]; 341
O-H: N#Cc1ccccc1C[O] + hydrogen atom, [H]; 439

### CC(=O)OC(O)CC(=O)Cc1ccncc1

C-C: methyl radical, [CH3] + O=[C]OC(O)CC(=O)Cc1ccncc1; 400
C-O: acetyl radical, C[C]=O + [O]C(O)CC(=O)Cc1ccncc1; 424
C-O: CC([O])=O + O=C(C[CH]O)Cc1ccncc1; 387
C-O: CC(=O)O[CH]CC(=O)Cc1ccncc1 + hydroxyl radical, [OH]; 432
C-C: CC(=O)O[CH]O + [CH2]C(=O)Cc1ccncc1; 361
C-C: [CH2]C(O)OC(C)=O + O=[C]Cc1ccncc1; 364
C-C: CC(=O)OC(O)C[C]=O + [CH2]c1ccncc1; 308
C-C: [CH2]C(=O)CC(O)OC(C)=O + [c]1ccncc1; 406
C-H: [CH2]C(=O)OC(O)CC(=O)Cc1ccncc1 + hydrogen atom, [H]; 417
C-H: CC(=O)O[C](O)CC(=O)Cc1ccncc1 + hydrogen atom, [H]; 402
O-H: CC(=O)OC([O])CC(=O)Cc1ccncc1 + hydrogen atom, [H]; 457
C-H: CC(=O)OC(O)[CH]C(=O)Cc1ccncc1 + hydrogen atom, [H]; 405
C-H: CC(=O)OC(O)CC(=O)[CH]c1ccncc1 + hydrogen atom, [H]; 365
C-H: CC(=O)OC(O)CC(=O)Cc1[c]cncc1 + hydrogen atom, [H]; 477
C-H: CC(=O)OC(O)CC(=O)Cc1c[c]ncc1 + hydrogen atom, [H]; 450

### O=C(OCNC(=O)C1OCCCO1)c1ccccc1

C-O: O=[C]c1ccccc1 + [O]CNC(=O)C1OCCCO1; 424
C-O: [O]C(=O)c1ccccc1 + [CH2]NC(=O)C1OCCCO1; 359
C-N: [CH2]OC(=O)c1ccccc1 + [NH]C(=O)C1OCCCO1; 429
C-N: [NH]COC(=O)c1ccccc1 + O=[C]C1OCCCO1; 426
C-C: O=[C]NCOC(=O)c1ccccc1 + [CH]1OCCCO1; 352
C-C: O=[C]OCNC(=O)C1OCCCO1 + phenyl radical, [c]1ccccc1; 453
C-H: O=C(O[CH]NC(=O)C1OCCCO1)c1ccccc1 + hydrogen atom, [H]; 411
N-H: O=C(OC[N]C(=O)C1OCCCO1)c1ccccc1 + hydrogen atom, [H]; 480
C-H: O=C(NCOC(=O)c1ccccc1)[C]1OCCCO1 + hydrogen atom, [H]; 376
C-H: O=C(OCNC(=O)C1O[CH]CCO1)c1ccccc1 + hydrogen atom, [H]; 406
C-H: O=C(OCNC(=O)C1OC[CH]CO1)c1ccccc1 + hydrogen atom, [H]; 426
C-H: O=C(OCNC(=O)C1OCCCO1)c1[c]cccc1 + hydrogen atom, [H]; 480
C-H: O=C(OCNC(=O)C1OCCCO1)c1c[c]ccc1 + hydrogen atom, [H]; 473
C-H: O=C(OCNC(=O)C1OCCCO1)c1cc[c]cc1 + hydrogen atom, [H]; 472

### C=CC(C)OC=C[Si](C)(C)C

C-C: vinyl radical, [CH]=C + C[CH]OC=C[Si](C)(C)C; 408
C-C: C=C[CH]OC=C[Si](C)(C)C + methyl radical, [CH3]; 310
C-O: C=C[CH]C + C[Si](C)(C)C=C[O]; 214
C-O: C=CC(C)[O] + [CH]=C[Si](C)(C)C; 420
C-Si: [CH]=COC(C)C=C + C[Si](C)C; 441
C-Si: C=CC(C)OC=C[Si](C)C + methyl radical, [CH3]; 383
C-H: [CH]=CC(C)OC=C[Si](C)(C)C + hydrogen atom, [H]; 467
C-H: C=[C]C(C)OC=C[Si](C)(C)C + hydrogen atom, [H]; 455
C-H: C=C[C](C)OC=C[Si](C)(C)C + hydrogen atom, [H]; 346
C-H: [CH2]C(C=C)OC=C[Si](C)(C)C + hydrogen atom, [H]; 430
C-H: C=CC(C)O[C]=C[Si](C)(C)C + hydrogen atom, [H]; 447
C-H: C=CC(C)OC=[C][Si](C)(C)C + hydrogen atom, [H]; 437
C-H: [CH2][Si](C)(C)C=COC(C)C=C + hydrogen atom, [H]; 424

### COCCC(=NCc1ccc(F)cc1)OC

C-O: methyl radical, [CH3] + COC(CC[O])=NCc1ccc(F)cc1; 353
C-O: methoxy radical, C[O] + [CH2]CC(=NCc1ccc(F)cc1)OC; 364
C-C: [CH2]OC + [CH2]C(=NCc1ccc(F)cc1)OC; 336
C-C: [CH2]COC + CO[C]=NCc1ccc(F)cc1; 400
C-N: COCCC(=[N])OC + [CH2]c1ccc(F)cc1; 287
C-C: [CH2]N=C(CCOC)OC + Fc1cc[c]cc1; 390
C-F: COCCC(=NCc1cc[c]cc1)OC + fluorine atom, [F]; 530
C-O: COCC[C]=NCc1ccc(F)cc1 + methoxy radical, C[O]; 402
C-O: COCCC([O])=NCc1ccc(F)cc1 + methyl radical, [CH3]; 295
C-H: [CH2]OCCC(=NCc1ccc(F)cc1)OC + hydrogen atom, [H]; 404
C-H: CO[CH]CC(=NCc1ccc(F)cc1)OC + hydrogen atom, [H]; 395
C-H: COC[CH]C(=NCc1ccc(F)cc1)OC + hydrogen atom, [H]; 393
C-H: COCCC(=N[CH]c1ccc(F)cc1)OC + hydrogen atom, [H]; 326
C-H: COCCC(=NCc1[c]cc(F)cc1)OC + hydrogen atom, [H]; 471
C-H: COCCC(=NCc1c[c]c(F)cc1)OC + hydrogen atom, [H]; 481
C-H: [CH2]OC(CCOC)=NCc1ccc(F)cc1 + hydrogen atom, [H]; 416